Calculated bond dissociation enthalpy by substituent (isolated molecules, 298.15 K, ±0.02 eV):

substituent: molecule; product; bond dissociation enthalpy (eV)
vinyl: C=CCC(N)(O)Br; C=CC[C](O)Br + [NH2]; 3.996
chloro: NC(O)(Br)CCl; [NH2] + O[C](Br)CCl; 3.966
4-aminophenyl: Nc1ccc(CC(N)(O)Br)cc1; Nc1ccc(C[C](O)Br)cc1 + [NH2]; 3.976
isopropenyl: C=C(C)CC(N)(O)Br; C=C(C)C[C](O)Br + [NH2]; 3.861
2-hydroxyethyl: NC(O)(Br)CCCO; [NH2] + OCCC[C](O)Br; 4.105
cyano: N#CCC(N)(O)Br; N#CC[C](O)Br + [NH2]; 3.941
bromo: NC(O)(Br)CBr; [NH2] + O[C](Br)CBr; 3.845
H: CC(N)(O)Br; C[C](O)Br + [NH2]; 3.897

dimethylamino: CN(C)c1ccc(CO)cc1; CN(C)c1[c]cc(CO)cc1 + [H]; 4.815
chloromethyl: OCc1ccc(CCl)cc1; OCc1c[c]c(CCl)cc1 + [H]; 4.902
mercapto: OCc1ccc(S)cc1; OCc1c[c]c(S)cc1 + [H]; 4.887
acetamido: CC(=O)Nc1ccc(CO)cc1; CC(=O)Nc1[c]cc(CO)cc1 + [H]; 4.889
trifluoromethyl: OCc1ccc(C(F)(F)F)cc1; OCc1c[c]c(C(F)(F)F)cc1 + [H]; 4.923
nitro: O=[N+]([O-])c1ccc(CO)cc1; O=[N+]([O-])c1[c]cc(CO)cc1 + [H]; 5.003
cyclobutyl: OCc1ccc(C2CCC2)cc1; OCc1c[c]c(C2CCC2)cc1 + [H]; 4.852
methoxy: COc1ccc(CO)cc1; COc1[c]cc(CO)cc1 + [H]; 4.870
H: benzyl alcohol (OCc1ccccc1); OCc1c[c]ccc1 + [H]; 4.879
acetyl: CC(=O)c1ccc(CO)cc1; CC(=O)c1[c]cc(CO)cc1 + [H]; 4.843
vinyl: C=Cc1ccc(CO)cc1; C=Cc1[c]cc(CO)cc1 + [H]; 4.891
chloro: OCc1ccc(Cl)cc1; OCc1c[c]c(Cl)cc1 + [H]; 4.954
4-chlorophenyl: OCc1ccc(-c2ccc(Cl)cc2)cc1; OCc1c[c]c(-c2ccc(Cl)cc2)cc1 + [H]; 4.841
cyano: N#Cc1ccc(CO)cc1; N#Cc1[c]cc(CO)cc1 + [H]; 4.948
methyl: Cc1ccc(CO)cc1; Cc1[c]cc(CO)cc1 + [H]; 4.873
formyl: O=Cc1ccc(CO)cc1; O=Cc1[c]cc(CO)cc1 + [H]; 4.920

acetoxy: CC(=O)OCNC(=O)NCCl; CC(=O)OCNC([NH])=O + [CH2]Cl; 3.983
methylsulfonyl: CS(=O)(=O)CNC(=O)NCCl; CS(=O)(=O)CNC([NH])=O + [CH2]Cl; 3.991
trifluoromethyl: O=C(NCCl)NCC(F)(F)F; [NH]C(=O)NCC(F)(F)F + [CH2]Cl; 3.956
fluoro: O=C(NCF)NCCl; [NH]C(=O)NCF + [CH2]Cl; 3.971
formyl: O=CCNC(=O)NCCl; [NH]C(=O)NCC=O + [CH2]Cl; 3.960
acetyl: CC(=O)CNC(=O)NCCl; CC(=O)CNC([NH])=O + [CH2]Cl; 3.954
aminomethyl: NCCNC(=O)NCCl; [NH]C(=O)NCCN + [CH2]Cl; 3.929
methyl: CCNC(=O)NCCl; CCNC([NH])=O + [CH2]Cl; 3.904
nitro: O=C(NCCl)NC[N+](=O)[O-]; [NH]C(=O)NC[N+](=O)[O-] + [CH2]Cl; 3.978
methylthio: CSCNC(=O)NCCl; CSCNC([NH])=O + [CH2]Cl; 3.923
cyano: N#CCNC(=O)NCCl; N#CCNC([NH])=O + [CH2]Cl; 3.954
hydroxy: O=C(NCO)NCCl; [NH]C(=O)NCO + [CH2]Cl; 3.967
benzyl: O=C(NCCl)NCCc1ccccc1; [NH]C(=O)NCCc1ccccc1 + [CH2]Cl; 3.963
phenyl: O=C(NCCl)NCc1ccccc1; [NH]C(=O)NCc1ccccc1 + [CH2]Cl; 3.918
ethyl: CCCNC(=O)NCCl; CCCNC([NH])=O + [CH2]Cl; 3.919
H: CNC(=O)NCCl; CNC([NH])=O + [CH2]Cl; 3.907
methoxy: COCNC(=O)NCCl; COCNC([NH])=O + [CH2]Cl; 3.963
chloro: O=C(NCCl)NCCl; [NH]C(=O)NCCl + [CH2]Cl; 3.970
mercapto: O=C(NCS)NCCl; [NH]C(=O)NCS + [CH2]Cl; 3.941
methoxycarbonyl: COC(=O)CNC(=O)NCCl; COC(=O)CNC([NH])=O + [CH2]Cl; 3.955
dimethylamino: CN(C)CNC(=O)NCCl; CN(C)CNC([NH])=O + [CH2]Cl; 3.991
ethynyl: C#CCNC(=O)NCCl; C#CCNC([NH])=O + [CH2]Cl; 3.929
isopropyl: CC(C)CNC(=O)NCCl; CC(C)CNC([NH])=O + [CH2]Cl; 3.917
amino: NCNC(=O)NCCl; [NH]C(=O)NCN + [CH2]Cl; 3.902
bromo: O=C(NCCl)NCBr; [NH]C(=O)NCBr + [CH2]Cl; 3.945
tert-butyl: CC(C)(C)CNC(=O)NCCl; CC(C)(C)CNC([NH])=O + [CH2]Cl; 3.913
carbamoyl: NC(=O)CNC(=O)NCCl; [NH]C(=O)NCC(N)=O + [CH2]Cl; 3.931
vinyl: C=CCNC(=O)NCCl; C=CCNC([NH])=O + [CH2]Cl; 3.922
hydroxymethyl: O=C(NCCl)NCCO; [NH]C(=O)NCCO + [CH2]Cl; 3.946
cyclopropyl: O=C(NCCl)NCC1CC1; [NH]C(=O)NCC1CC1 + [CH2]Cl; 3.918
acetamido: CC(=O)NCNC(=O)NCCl; CC(=O)NCNC([NH])=O + [CH2]Cl; 3.981
carboxy: O=C(O)CNC(=O)NCCl; [NH]C(=O)NCC(=O)O + [CH2]Cl; 3.951